Computed electron affinities of radicals (isolated molecules, 298.15 K, ±0.02 eV)

radical: anion | electron affinity (eV)
[NH]C(=O)CSCC(N)=O: [NH-]C(=O)CSCC(N)=O | 3.680
NC(=O)[CH]SCC(N)=O: NC(=O)[CH-]SCC(N)=O | 2.472